**Geometry and vibrations (computed, isolated molecules, Å, at the energy minimum)**

O=[N+]([O-])[C@@H]1CCC[C@@H](Cc2ccccc2)C1, C13H17NO2:

33
O=[N+]([O-])[C@@H]1CCC[C@@H](Cc2ccccc2)C1 C13H17NO2
C 1.952 -2.143 2.755
H -2.610 2.074 -1.426
H -3.166 -0.363 -0.718
C 3.059 -1.300 2.704
C -1.695 1.690 -1.880
H 0.175 -2.808 1.758
H 0.372 1.477 -1.278
H 3.775 -1.295 3.512
O -1.351 3.714 0.136
C 1.198 -1.314 0.607
H -1.444 2.333 -2.724
C 3.238 -0.468 1.606
H -1.002 -0.102 -2.854
C 0.164 -1.291 -0.486
H 2.461 0.174 -0.287
C -0.909 0.866 0.365
N -0.394 3.154 -0.376
C -2.206 -0.663 -1.148
C -1.897 0.247 -2.334
C 1.032 -2.147 1.714
H 0.586 -0.813 -1.372
H 1.808 -2.797 3.603
H -0.104 0.929 1.098
H 4.094 0.189 1.556
H -2.317 -1.695 -1.485
C -1.135 -0.589 -0.056
C -0.587 1.739 -0.839
H -1.505 -1.122 0.824
H -0.087 -2.315 -0.774
C 2.313 -0.478 0.565
H -1.816 1.257 0.830
O 0.710 3.656 -0.537
H -2.711 0.205 -3.058

Harmonic vibrations (cm^-1): 25, 25, 39, 75, 107, 139, 181, 236, 246, 302, 325, 350, 381, 403, 411, 475, 504, 532, 577, 622, 630, 712, 722, 753, 755, 810, 831, 850, 859, 874, 888, 927, 929, 942, 957, 987, 1005, 1006, 1019, 1035, 1050, 1063, 1082, 1097, 1120, 1146, 1170, 1174, 1199, 1204, 1224, 1235, 1286, 1292, 1304, 1323, 1334, 1346, 1359, 1369, 1377, 1384, 1389, 1391, 1404, 1418, 1487, 1490, 1494, 1498, 1504, 1514, 1533, 1608, 1632, 1654, 3024, 3034, 3037, 3039, 3048, 3052, 3076, 3082, 3089, 3097, 3101, 3122, 3164, 3166, 3186, 3196, 3208
Zero-point energy: 177.7 kcal/mol
Entropy at 298.15 K (vibrations below 60 cm^-1 counted as 60): 495.0 J/(mol K)
Rotational constants (GHz): 0.819, 0.345, 0.273

O=[N+]([O-])[C@@H]1CCC[C@H](Cc2ccccc2)C1, C13H17NO2:

33
O=[N+]([O-])[C@@H]1CCC[C@H](Cc2ccccc2)C1 C13H17NO2
H 4.024 -1.259 -0.418
C 0.942 0.206 0.215
H 0.019 -1.724 0.495
N -0.033 -2.770 -1.977
H 0.238 0.125 2.245
C 2.364 -0.249 0.530
C 0.110 -0.970 -0.292
H 2.958 0.604 0.864
C -2.513 3.025 0.065
O -0.399 -2.764 -3.143
H -4.630 2.746 0.314
H 0.991 0.958 -0.582
H 2.125 -2.858 -0.412
C -1.246 2.543 0.370
H -4.367 0.727 1.722
H -0.896 -0.642 -0.555
C 2.190 -2.085 -1.180
O -0.268 -3.660 -1.174
H -2.620 3.910 -0.546
H 3.140 -0.176 -1.475
C 3.024 -0.912 -0.674
C -1.084 1.402 1.158
H 0.791 -0.919 -2.344
H 0.941 1.668 1.784
C -3.495 1.239 1.339
H 2.331 -0.960 1.362
H -0.371 3.061 -0.004
C 0.291 0.861 1.438
C -3.643 2.372 0.548
C -2.223 0.759 1.639
H 2.640 -2.530 -2.067
H -2.114 -0.126 2.253
C 0.783 -1.604 -1.498

Harmonic vibrations (cm^-1): 22, 28, 42, 62, 113, 140, 156, 237, 263, 284, 318, 337, 360, 411, 421, 434, 484, 535, 562, 595, 629, 712, 723, 752, 761, 812, 827, 858, 862, 880, 900, 926, 929, 950, 971, 987, 991, 1005, 1019, 1050, 1056, 1080, 1095, 1110, 1125, 1143, 1169, 1174, 1199, 1207, 1234, 1238, 1287, 1295, 1306, 1310, 1331, 1337, 1356, 1370, 1380, 1384, 1389, 1392, 1401, 1417, 1485, 1488, 1494, 1496, 1499, 1513, 1533, 1608, 1632, 1654, 2997, 3016, 3026, 3029, 3041, 3048, 3070, 3076, 3088, 3092, 3098, 3115, 3164, 3170, 3186, 3196, 3208
Zero-point energy: 177.5 kcal/mol
Entropy at 298.15 K (vibrations below 60 cm^-1 counted as 60): 499.3 J/(mol K)
Rotational constants (GHz): 0.819, 0.305, 0.253